Calculated positions (Å), relaxed molecules. Atoms in no particular order

atom x y z
H1 -1.264 -1.847 -0.119
C2 1.010 -0.379 -1.976
H3 1.589 0.617 2.397
Cl4 -0.669 0.548 -3.913
H5 1.667 0.695 -3.724
C6 0.075 0.559 0.006
S7 -0.559 -0.339 2.512
O8 1.018 1.342 0.071
H9 -1.965 0.193 0.764
H10 0.506 1.493 3.525
C11 -1.006 0.608 1.066
H12 0.999 -1.350 -2.466
H13 -0.907 -2.034 -1.834
N14 -0.039 -0.363 -0.971
H15 0.832 1.697 -2.517
O16 -0.126 -1.633 2.066
H17 -2.073 -0.819 -1.339
C18 0.858 0.726 -3.000
C19 0.831 0.519 3.169
H20 1.184 -0.093 3.996
H21 -1.138 1.640 1.383
C22 -1.143 -1.313 -1.058
O23 -1.649 -0.228 3.436
H24 1.970 -0.241 -1.478

Bonds of each atom but hydrogen, with their lengths:
C2: H12 1.088, N14 1.453, C18 1.514, H24 1.090
Cl4: C18 1.788
C6: O8 1.227, C11 1.515, N14 1.348
S7: C11 1.785, O16 1.436, C19 1.761, O23 1.433
O8: C6 1.227
C11: C6 1.515, S7 1.785, H9 1.088, H21 1.088
N14: C2 1.453, C6 1.348, C22 1.459
O16: S7 1.436
C18: C2 1.514, Cl4 1.788, H5 1.086, H15 1.085
C19: H3 1.086, S7 1.761, H10 1.087, H20 1.088
C22: H1 1.087, H13 1.085, N14 1.459, H17 1.090
O23: S7 1.433

Double bonds: C6=O8, S7=O16, S7=O23

SMILES: CN(CCCl)C(=O)CS(C)(=O)=O

Atoms in the order of the SMILES: C22, N14, C2, C18, Cl4, C6, O8, C11, S7, C19, O16, O23

atom x y z
F1 -3.713 -1.376 4.272
F2 -3.250 0.690 4.655
C3 -0.604 0.121 1.527
H4 2.172 0.682 -3.757
C5 2.757 0.368 -1.090
H6 -4.368 -0.648 1.148
C7 -1.120 -0.177 0.265
C8 0.862 -1.238 -0.787
H9 4.094 1.315 -2.495
F10 -4.934 0.172 3.412
C11 -2.478 -0.456 0.140
H12 0.515 -2.247 -0.601
H13 -1.025 0.380 3.615
N14 2.918 0.016 -3.602
H15 0.450 0.343 1.629
C16 2.170 -0.983 -0.823
C17 -3.313 -0.437 1.252
H18 3.439 0.626 -0.270
C19 0.392 1.180 -1.158
C20 -2.786 -0.136 2.500
H21 -0.312 1.999 -1.254
C22 3.621 0.340 -2.371
C23 -3.671 -0.157 3.709
C24 -1.429 0.142 2.641
H25 -0.820 -0.439 -1.810
C26 1.702 1.424 -1.192
H27 2.046 2.443 -1.334
C28 -0.200 -0.185 -0.943
H29 4.424 -0.387 -2.235
H30 2.871 -1.799 -0.684
H31 2.474 -0.889 -3.516
H32 -2.889 -0.685 -0.834

Bonds of each atom but hydrogen, with their lengths:
F1: C23 1.343
F2: C23 1.338
C3: C7 1.396, H15 1.082, C24 1.386
C5: C16 1.497, H18 1.097, C22 1.545, C26 1.496
C7: C3 1.396, C11 1.392, C28 1.518
C8: H12 1.083, C16 1.333, C28 1.504
F10: C23 1.339
C11: C7 1.392, C17 1.391, H32 1.082
N14: H4 1.012, C22 1.454, H31 1.012
C16: C5 1.497, C8 1.333, H30 1.085
C17: H6 1.081, C11 1.391, C20 1.388
C19: H21 1.084, C26 1.333, C28 1.503
C20: C17 1.388, C23 1.498, C24 1.392
C22: C5 1.545, H9 1.091, N14 1.454, H29 1.092
C23: F1 1.343, F2 1.338, F10 1.339, C20 1.498
C24: C3 1.386, H13 1.081, C20 1.392
C26: C5 1.496, C19 1.333, H27 1.085
C28: C7 1.518, C8 1.504, C19 1.503, H25 1.096

Double bonds: C8=C16, C19=C26
Aromatic bonds: C3:C7, C3:C24, C7:C11, C11:C17, C17:C20, C20:C24

SMILES: NC[C@H]1C=C[C@H](c2ccc(C(F)(F)F)cc2)C=C1

Atoms in the order of the SMILES: N14, C22, C5, C26, C19, C28, C7, C11, C17, C20, C23, F10, F1, F2, C24, C3, C8, C16